## Conformers (computed, isolated molecules, atoms numbered as in the SMILES, hydrogens last, ±0.4 kJ/mol)

### OB(O)C(F)(F)[C@@H]1CCCN1

{"conformer": "1", "shape": "H12-O1-B2-O3 -178°; O1-B2-O3-H13 177°; O1-B2-C4-F5 -17°; B2-C4-C7-C8 58°; hydrogen bond O3-H···N11 1.93 Å", "delta_e_kj_per_mol": 0.00}
{"conformer": "2", "shape": "H12-O1-B2-O3 -176°; O1-B2-O3-H13 179°; O1-B2-C4-F5 80°; B2-C4-C7-C8 174°; hydrogen bond O1-H···N11 1.93 Å", "delta_e_kj_per_mol": 4.01}
{"conformer": "3", "shape": "H12-O1-B2-O3 -178°; O1-B2-O3-H13 178°; O1-B2-C4-F5 -155°; B2-C4-C7-C8 180°; hydrogen bond O1-H···N11 1.96 Å", "delta_e_kj_per_mol": 8.86}
{"conformer": "4", "shape": "H12-O1-B2-O3 3°; O1-B2-O3-H13 -2°; O1-B2-C4-F5 -118°; B2-C4-C7-C8 70°", "delta_e_kj_per_mol": 34.46}

### OB(O)[C@@H](O)Cc1cc(Oc2nnns2)on1

{"conformer": "1", "shape": "H18-O1-B2-O3 179°; O1-B2-O3-H19 1°; O1-B2-C4-O5 7°; B2-C4-O5-H21 -171°; B2-C4-C6-C7 177°; hydrogen bond O1-H···O5 2.12 Å; hydrogen bond O5-H···N17 2.15 Å", "delta_e_kj_per_mol": 0.00}
{"conformer": "2", "shape": "H18-O1-B2-O3 -180°; O1-B2-O3-H19 -178°; O1-B2-C4-O5 177°; B2-C4-O5-H21 -168°; B2-C4-C6-C7 76°; hydrogen bond O1-H···N17 1.96 Å; hydrogen bond O3-H···O5 2.07 Å", "delta_e_kj_per_mol": 5.16}
{"conformer": "3", "shape": "H18-O1-B2-O3 -179°; O1-B2-O3-H19 178°; O1-B2-C4-O5 -8°; B2-C4-O5-H21 169°; B2-C4-C6-C7 174°; hydrogen bond O1-H···O5 2.10 Å; hydrogen bond O5-H···N17 2.09 Å", "delta_e_kj_per_mol": 9.63}
{"conformer": "4", "shape": "H18-O1-B2-O3 -178°; O1-B2-O3-H19 2°; O1-B2-C4-O5 16°; B2-C4-O5-H21 73°; B2-C4-C6-C7 167°; hydrogen bond O1-H···O5 2.28 Å", "delta_e_kj_per_mol": 12.96}
{"conformer": "5", "shape": "H18-O1-B2-O3 -3°; O1-B2-O3-H19 0°; O1-B2-C4-O5 138°; B2-C4-O5-H21 -176°; B2-C4-C6-C7 61°", "delta_e_kj_per_mol": 36.35}

### OB(O)[C@@H](O)Cc1cn[nH]n1

{"conformer": "1", "shape": "H12-O1-B2-O3 1°; O1-B2-O3-H13 179°; O1-B2-C4-O5 -176°; B2-C4-O5-H15 178°; B2-C4-C6-C7 175°; hydrogen bond O3-H···O5 2.10 Å; hydrogen bond O5-H···N11 2.06 Å", "delta_e_kj_per_mol": 0.00}
{"conformer": "2", "shape": "H12-O1-B2-O3 -180°; O1-B2-O3-H13 1°; O1-B2-C4-O5 9°; B2-C4-O5-H15 89°; B2-C4-C6-C7 -59°; hydrogen bond O1-H···O5 2.19 Å; hydrogen bond O5-H···N11 2.07 Å", "delta_e_kj_per_mol": 5.33}
{"conformer": "3", "shape": "H12-O1-B2-O3 -179°; O1-B2-O3-H13 178°; O1-B2-C4-O5 -7°; B2-C4-O5-H15 175°; B2-C4-C6-C7 175°; hydrogen bond O1-H···O5 2.09 Å; hydrogen bond O5-H···N11 2.06 Å", "delta_e_kj_per_mol": 14.47}
{"conformer": "4", "shape": "H12-O1-B2-O3 -179°; O1-B2-O3-H13 179°; O1-B2-C4-O5 18°; B2-C4-O5-H15 69°; B2-C4-C6-C7 77°; hydrogen bond O1-H···O5 2.20 Å; hydrogen bond O3-H···N11 1.90 Å", "delta_e_kj_per_mol": 17.59}
{"conformer": "5", "shape": "H12-O1-B2-O3 -3°; O1-B2-O3-H13 2°; O1-B2-C4-O5 -83°; B2-C4-O5-H15 -170°; B2-C4-C6-C7 63°", "delta_e_kj_per_mol": 43.86}

### OB(O)[C@@H](O)c1cc(F)oc1/C=C/c1cnnc(O)c1

{"conformer": "1", "shape": "H21-O1-B2-O3 -175°; O1-B2-O3-H22 179°; O1-B2-C4-O5 -172°; B2-C4-O5-H24 -177°; B2-C4-C6-C7 -70°; hydrogen bond O3-H···O5 2.14 Å", "delta_e_kj_per_mol": 0.00}
{"conformer": "2", "shape": "H21-O1-B2-O3 -174°; O1-B2-O3-H22 180°; O1-B2-C4-O5 -169°; B2-C4-O5-H24 -174°; B2-C4-C6-C7 93°; hydrogen bond O3-H···O5 2.15 Å", "delta_e_kj_per_mol": 1.97}
{"conformer": "3", "shape": "H21-O1-B2-O3 180°; O1-B2-O3-H22 -175°; O1-B2-C4-O5 19°; B2-C4-O5-H24 -175°; B2-C4-C6-C7 126°; hydrogen bond O1-H···O5 2.18 Å", "delta_e_kj_per_mol": 5.04}
{"conformer": "4", "shape": "H21-O1-B2-O3 178°; O1-B2-O3-H22 -173°; O1-B2-C4-O5 15°; B2-C4-O5-H24 -171°; B2-C4-C6-C7 -88°; hydrogen bond O1-H···O5 2.16 Å", "delta_e_kj_per_mol": 5.69}
{"conformer": "5", "shape": "H21-O1-B2-O3 180°; O1-B2-O3-H22 0°; O1-B2-C4-O5 157°; B2-C4-O5-H24 172°; B2-C4-C6-C7 108°", "delta_e_kj_per_mol": 9.24}

### OB(O)[C@@H](O)c1nsnc1O

{"conformer": "1", "shape": "H12-O1-B2-O3 0°; O1-B2-O3-H13 178°; O1-B2-C4-O5 -175°; B2-C4-O5-H15 113°; B2-C4-C6-N7 -102°; hydrogen bond O3-H···O5 2.11 Å; hydrogen bond O5-H···N7 2.13 Å", "delta_e_kj_per_mol": 0.00}
{"conformer": "2", "shape": "H12-O1-B2-O3 179°; O1-B2-O3-H13 -176°; O1-B2-C4-O5 13°; B2-C4-O5-H15 -144°; B2-C4-C6-N7 68°; hydrogen bond O1-H···O5 2.24 Å; hydrogen bond O3-H···N7 2.25 Å; hydrogen bond O11-H···O5 1.91 Å", "delta_e_kj_per_mol": 4.73}
{"conformer": "3", "shape": "H12-O1-B2-O3 0°; O1-B2-O3-H13 -3°; O1-B2-C4-O5 -30°; B2-C4-O5-H15 -173°; B2-C4-C6-N7 99°; hydrogen bond O11-H···O5 2.01 Å", "delta_e_kj_per_mol": 25.72}
{"conformer": "4", "shape": "H12-O1-B2-O3 0°; O1-B2-O3-H13 2°; O1-B2-C4-O5 -173°; B2-C4-O5-H15 4°; B2-C4-C6-N7 127°; hydrogen bond O5-H···O3 2.15 Å", "delta_e_kj_per_mol": 26.29}
{"conformer": "5", "shape": "H12-O1-B2-O3 -1°; O1-B2-O3-H13 -2°; O1-B2-C4-O5 130°; B2-C4-O5-H15 79°; B2-C4-C6-N7 -98°", "delta_e_kj_per_mol": 31.14}

### OB(O)[C@@H](O/N=C/c1ncncc1OC(F)(F)F)C(F)(F)F

{"conformer": "1", "shape": "H23-O1-B2-O3 -1°; O1-B2-O3-H24 179°; O1-B2-C4-O5 -175°; B2-C4-O5-N6 -145°; C4-O5-N6-C7 -171°; hydrogen bond O3-H···O5 2.19 Å", "delta_e_kj_per_mol": 0.00}
{"conformer": "2", "shape": "H23-O1-B2-O3 172°; O1-B2-O3-H24 -177°; O1-B2-C4-O5 -16°; B2-C4-O5-N6 43°; C4-O5-N6-C7 167°; hydrogen bond O1-H···N6 1.92 Å", "delta_e_kj_per_mol": 0.77}
{"conformer": "3", "shape": "H23-O1-B2-O3 171°; O1-B2-O3-H24 -177°; O1-B2-C4-O5 -15°; B2-C4-O5-N6 44°; C4-O5-N6-C7 166°; hydrogen bond O1-H···N6 1.93 Å", "delta_e_kj_per_mol": 0.82}
{"conformer": "4", "shape": "H23-O1-B2-O3 176°; O1-B2-O3-H24 178°; O1-B2-C4-O5 28°; B2-C4-O5-N6 53°; C4-O5-N6-C7 170°", "delta_e_kj_per_mol": 5.89}